Relaxed molecules: calculated positions (Å); atoms in no particular order

28
C9H15NO3
C -0.05 2.35 0.56
C -1.48 2.15 0.16
H -1.87 1.14 0.20
H -1.33 3.88 1.56
H 2.42 1.36 -3.03
O -1.49 -1.27 0.63
H 3.07 -0.02 -2.10
H 0.49 3.12 0.03
H -1.75 -3.43 -1.51
C 0.76 1.15 0.98
O 1.65 1.18 -1.19
H -1.88 2.76 -0.63
H -3.05 -3.05 -0.36
H -1.85 -4.33 0.00
C -2.01 -3.35 -0.45
H 0.67 -1.32 1.62
H 1.61 1.46 1.59
C 1.29 0.36 -0.19
H -1.33 2.26 2.38
H 0.13 0.50 1.59
H 1.96 -2.39 1.00
C 2.18 0.55 -2.35
H 1.45 -0.12 -2.79
C -1.13 -2.33 0.20
C -1.16 2.82 1.47
O 0.15 -2.75 0.24
N 1.45 -0.89 -0.33
C 1.09 -1.79 0.73

Bonds of each atom but hydrogen, with their lengths:
C1: C2 1.50, H8 1.08, C10 1.51, C25 1.51
C2: C1 1.50, H3 1.08, H12 1.08, C25 1.51
O6: C24 1.20
C10: C1 1.51, H17 1.09, C18 1.51, H20 1.09
O11: C18 1.34, C22 1.42
C15: H9 1.09, H13 1.09, H14 1.09, C24 1.50
C18: C10 1.51, O11 1.34, N27 1.27
C22: H5 1.08, H7 1.09, O11 1.42, H23 1.08
C24: O6 1.20, C15 1.50, O26 1.35
C25: C1 1.51, C2 1.51, H4 1.08, H19 1.08
O26: C24 1.35, C28 1.43
N27: C18 1.27, C28 1.44
C28: H16 1.09, H21 1.09, O26 1.43, N27 1.44

Double bonds: O6=C24, C18=N27

C18=N27 E: O11 and C28 on opposite sides

SMILES: CO/C(CC1CC1)=N/COC(C)=O

Atoms in the order of the SMILES: C22, O11, C18, C10, C1, C2, C25, N27, C28, O26, C24, C15, O6

---

25
C7H16O2
H -2.21 -0.05 2.85
H -0.70 3.20 -0.32
C 2.22 -0.86 0.44
H -0.32 -1.76 -0.22
C -0.68 0.10 0.73
C 1.73 -1.28 -1.98
H -0.22 -0.22 1.67
H -2.54 1.48 2.01
O -0.37 1.47 0.67
H 2.06 -1.90 0.73
H 1.12 -1.00 -2.84
H 1.49 0.58 -0.95
H 2.77 -1.12 -2.23
H 3.27 -0.75 0.18
H 2.03 -0.23 1.31
C -0.15 -0.70 -0.44
O -2.06 -0.13 0.78
H -0.41 1.81 -1.39
C -0.89 2.14 -0.46
C 1.33 -0.48 -0.74
C -2.65 0.39 1.96
H -3.71 0.13 1.92
H 1.59 -2.35 -1.80
H -1.97 1.98 -0.56
H -0.75 -0.47 -1.32

Bonds of each atom but hydrogen, with their lengths:
C3: H10 1.09, H14 1.09, H15 1.09, C20 1.53
C5: H7 1.09, O9 1.41, C16 1.51, O17 1.40
C6: H11 1.09, H13 1.08, C20 1.53, H23 1.09
O9: C5 1.41, C19 1.41
C16: H4 1.10, C5 1.51, C20 1.53, H25 1.09
O17: C5 1.40, C21 1.42
C19: H2 1.09, O9 1.41, H18 1.10, H24 1.10
C20: C3 1.53, C6 1.53, H12 1.09, C16 1.53
C21: H1 1.09, H8 1.10, O17 1.42, H22 1.09

SMILES: COC(CC(C)C)OC

Atoms in the order of the SMILES: C19, O9, C5, C16, C20, C3, C6, O17, C21

---

27
C13H13N
C -0.69 -0.62 0.54
N -4.46 0.91 1.69
C -1.62 -1.41 1.21
C 2.05 -0.34 -1.21
H -4.89 0.43 2.46
H 0.05 -0.79 -2.05
C 0.62 -1.17 0.08
C -2.28 1.22 0.67
C 4.84 1.76 -0.89
C -2.85 -0.91 1.61
C 1.83 -0.26 0.11
C 4.05 1.07 -1.47
H -0.34 1.36 -0.24
H -3.55 -1.55 2.13
C -1.05 0.71 0.28
H -2.53 2.25 0.45
H -1.37 -2.44 1.43
C -3.20 0.42 1.35
H -4.48 1.91 1.83
H 0.79 -2.14 0.56
H 2.57 0.80 -2.93
C 3.07 0.22 -2.15
C 0.86 -1.24 -1.47
H 1.09 -2.23 -1.87
H 3.59 -0.60 -2.65
H 5.54 2.38 -0.38
H 2.34 0.25 0.91

Bonds of each atom but hydrogen, with their lengths:
C1: C3 1.39, C7 1.49, C15 1.40
N2: H5 1.00, C18 1.39, H19 1.01
C3: C1 1.39, C10 1.39, H17 1.08
C4: C11 1.34, C22 1.50, C23 1.51
C7: C1 1.49, C11 1.51, H20 1.10, C23 1.57
C8: C15 1.39, H16 1.08, C18 1.40
C9: C12 1.20, H26 1.07
C10: C3 1.39, H14 1.08, C18 1.40
C11: C4 1.34, C7 1.51, H27 1.08
C12: C9 1.20, C22 1.46
C15: C1 1.40, C8 1.39, H13 1.09
C18: N2 1.39, C8 1.40, C10 1.40
C22: C4 1.50, C12 1.46, H21 1.09, H25 1.09
C23: C4 1.51, H6 1.09, C7 1.57, H24 1.09

Double bond: C4=C11
Triple bond: C9#C12
Aromatic bonds: C1:C3, C1:C15, C3:C10, C8:C15, C8:C18, C10:C18

C7 [C@@H]: H20, C1, C23 clockwise seen from C11

SMILES: C#CCC1=C[C@@H](c2ccc(N)cc2)C1

Atoms in the order of the SMILES: C9, C12, C22, C4, C11, C7, C1, C3, C10, C18, N2, C8, C15, C23

---

26
C8H15NO2
O 0.48 -2.62 1.47
H -1.67 -0.18 -0.58
C 1.63 -0.24 -0.02
H -2.26 2.98 -0.50
C -0.21 -1.54 1.05
H -0.96 -3.40 2.75
C 1.43 1.09 -0.74
O -1.10 -1.04 1.70
H 1.70 1.00 -1.80
H -0.64 -0.20 -2.02
H -0.36 2.19 -2.57
H -2.55 1.91 -1.69
H 0.51 -1.91 -0.90
C 0.31 -1.04 -0.27
C -0.65 -0.05 -0.93
N -2.01 2.74 -1.45
C 0.09 -3.11 2.75
H 0.73 -3.97 2.94
H 0.25 -2.35 3.51
C -0.59 2.44 -1.54
H 2.51 -0.79 -0.37
C -0.08 1.34 -0.63
H 2.03 1.89 -0.31
H -0.31 1.59 0.41
H -0.05 3.37 -1.32
H 1.76 -0.07 1.05

Bonds of each atom but hydrogen, with their lengths:
O1: C5 1.35, C17 1.42
C3: C7 1.53, C14 1.56, H21 1.10, H26 1.09
C5: O1 1.35, O8 1.21, C14 1.50
C7: C3 1.53, H9 1.10, C22 1.53, H23 1.09
O8: C5 1.21
C14: C3 1.56, C5 1.50, H13 1.09, C15 1.53
C15: H2 1.09, H10 1.10, C14 1.53, C22 1.53
N16: H4 1.01, H12 1.02, C20 1.45
C17: O1 1.42, H6 1.09, H18 1.09, H19 1.09
C20: H11 1.08, N16 1.45, C22 1.52, H25 1.10
C22: C7 1.53, C15 1.53, C20 1.52, H24 1.09

Double bond: C5=O8

C22 [C@@H]: H24, C20, C15 clockwise seen from C7

SMILES: COC(=O)[C@@H]1CC[C@@H](CN)C1

Atoms in the order of the SMILES: C17, O1, C5, O8, C14, C3, C7, C22, C20, N16, C15